## Enthalpies of isomers of C14H21N, computed (isolated molecules, 298.15 K, ±0.03 eV)

isomer	enthalpy above the lowest of these (eV)
Cc1ccc(CN(C)/C=C/C(C)C)cc1	0.991
CN(C)[C@H]1CCC[C@H]1Cc1ccccc1	0.715
CN(C)[C@H]1CCCC[C@@H]1c1ccccc1	0.564
CN(C)[C@H]1CCC[C@@H](c2ccccc2)C1	0.546
NC[C@H]1CCCC[C@@H]1Cc1ccccc1	0.059
NC[C@H]1CCC[C@@H](Cc2ccccc2)C1	0.000